## Computed reaction enthalpies from bond strengths (isolated molecules, 298.15 K, bond dissociation enthalpies in kcal/mol, machine-learned potential, ±0.6 kcal/mol)

O=C1CC(S)CCN1[N+](=O)[O-] + chlorine (ClCl) -> hydrogen chloride (Cl) + O=C1CC(S)C(Cl)CN1[N+](=O)[O-]; broken H-C in O=C1CC(S)CCN1[N+](=O)[O-] 99.9, Cl-Cl in chlorine (ClCl) 57.8; formed H-Cl in hydrogen chloride (Cl) 103.0, C-Cl in O=C1CC(S)C(Cl)CN1[N+](=O)[O-] 83.2; ΔH 157.7 - 186.2 = -28.5 kcal/mol